Conformers of C[C@H](C[C@@H]1CO1)OC(=O)Cc1ccncc1, computed (isolated molecules, atoms numbered as in the SMILES, hydrogens last, machine-learned potential, ±0.1 kcal/mol):

| conformer | shape | energy above the lowest (kcal/mol) |
| --- | --- | --- |
| 1 | C1-C2-C3-C4 -178°; C2-C3-C4-C5 150°; C1-C2-O7-C8 -147°; C2-O7-C8-O9 7°; O7-C8-C10-C11 169° | 0.00 |
| 2 | C1-C2-C3-C4 -56°; C2-C3-C4-C5 152°; C1-C2-O7-C8 -78°; C2-O7-C8-O9 -4°; O7-C8-C10-C11 -72° | 1.17 |
| 3 | C1-C2-C3-C4 178°; C2-C3-C4-C5 -90°; C1-C2-O7-C8 -83°; C2-O7-C8-O9 -5°; O7-C8-C10-C11 -89° | 1.23 |
| 4 | C1-C2-C3-C4 179°; C2-C3-C4-C5 156°; C1-C2-O7-C8 -85°; C2-O7-C8-O9 -2°; O7-C8-C10-C11 -83° | 1.42 |
| 5 | C1-C2-C3-C4 66°; C2-C3-C4-C5 140°; C1-C2-O7-C8 -79°; C2-O7-C8-O9 -3°; O7-C8-C10-C11 -84° | 1.43 |